Conformers (calculated, isolated molecules, atoms numbered as in the SMILES, hydrogens last, from a machine-learned potential, ±0.1 kcal/mol):

C=C[C@H](S/C=C\[Si](C)(C)C)B(O)O:

| conformer | shape | relative energy (kcal/mol) |
| --- | --- | --- |
| 1 | C1-C2-C3-S4 -131°; C2-C3-S4-C5 -69°; C3-S4-C5-C6 138°; C5-C6-Si7-C8 -62°; C2-C3-B11-O12 -25° | 0.00 |
| 2 | C1-C2-C3-S4 -131°; C2-C3-S4-C5 -76°; C3-S4-C5-C6 -152°; C5-C6-Si7-C8 -62°; C2-C3-B11-O12 156° | 0.78 |
| 3 | C1-C2-C3-S4 -117°; C2-C3-S4-C5 -63°; C3-S4-C5-C6 -139°; C5-C6-Si7-C8 -61°; C2-C3-B11-O12 96° | 1.19 |
| 4 | C1-C2-C3-S4 -110°; C2-C3-S4-C5 -176°; C3-S4-C5-C6 -117°; C5-C6-Si7-C8 -65°; C2-C3-B11-O12 -153° | 2.84 |

CC#C/C=N/OC(=O)Cc1ccc(C#N)cc1:

| conformer | shape | relative energy (kcal/mol) |
| --- | --- | --- |
| 1 | C4-N5-O6-C7 -176°; N5-O6-C7-O8 -179°; O6-C7-C9-C10 78°; C7-C9-C10-C11 -117° | 0.00 |
| 2 | C4-N5-O6-C7 176°; N5-O6-C7-O8 179°; O6-C7-C9-C10 -78°; C7-C9-C10-C11 -62° | 0.01 |
| 3 | C4-N5-O6-C7 -174°; N5-O6-C7-O8 -179°; O6-C7-C9-C10 75°; C7-C9-C10-C11 -122° | 0.01 |
| 4 | C4-N5-O6-C7 180°; N5-O6-C7-O8 180°; O6-C7-C9-C10 180°; C7-C9-C10-C11 -90° | 0.75 |

O[C@H](N1CSc2nncnc21)[C@]12CCC[C@H]1OCC2:

| conformer | shape | relative energy (kcal/mol) |
| --- | --- | --- |
| 1 | H20-O1-C2-N3 -72°; O1-C2-N3-C4 -78°; O1-C2-C12-C13 50° | 0.00 |
| 2 | H20-O1-C2-N3 -69°; O1-C2-N3-C4 -60°; O1-C2-C12-C13 49° | 0.71 |
| 3 | H20-O1-C2-N3 -73°; O1-C2-N3-C4 -61°; O1-C2-C12-C13 175° | 0.72 |
| 4 | H20-O1-C2-N3 53°; O1-C2-N3-C4 119°; O1-C2-C12-C13 -178°; hydrogen bond O1-H···N10 2.02 Å | 1.26 |
| 5 | H20-O1-C2-N3 54°; O1-C2-N3-C4 120°; O1-C2-C12-C13 -53°; hydrogen bond O1-H···N10 2.01 Å | 1.38 |

O[C@H](N1CSc2nncnc21)[C@]12CCC[C@@H]1OCC2:

| conformer | shape | relative energy (kcal/mol) |
| --- | --- | --- |
| 1 | H20-O1-C2-N3 49°; O1-C2-N3-C4 135°; O1-C2-C12-C13 -62°; hydrogen bond O1-H···N10 1.94 Å | 0.00 |
| 2 | H20-O1-C2-N3 -75°; O1-C2-N3-C4 -72°; O1-C2-C12-C13 30° | 0.05 |
| 3 | H20-O1-C2-N3 96°; O1-C2-N3-C4 -12°; O1-C2-C12-C13 167°; hydrogen bond O1-H···O17 1.85 Å | 1.71 |
| 4 | H20-O1-C2-N3 66°; O1-C2-N3-C4 96°; O1-C2-C12-C13 10° | 1.86 |